A distorted molecule, computed positions (Å), displacements from the relaxed shape (Å), forces (kJ/mol/Å, ±0.9) and work on the way back, half of force times distance (kJ/mol). Atoms in the order of the SMILES, hydrogens last

## C#C[C@H]1COC(=O)[C@H]1C#CC

atom x y z dx dy dz Fx Fy Fz work
C1 2.472 -0.306 1.752 0.017 -0.032 0.058 -463.8 -152.0 -837.8 25.8
C2 1.819 -0.487 0.599 -0.081 0.070 -0.064 600.7 112.9 822.7 46.7
C3 1.333 -0.961 -0.633 0.106 -0.031 -0.063 -759.7 363.5 435.4 59.6
C4 0.229 -1.956 -0.395 0.027 0.096 0.002 -105.4 -594.6 -67.7 30.0
O5 -0.705 -1.939 -1.684 -0.076 0.026 -0.123 257.8 -162.9 362.0 34.2
C6 -0.529 -0.725 -2.060 0.061 -0.013 0.019 -374.0 124.3 -207.4 14.2
O7 -1.193 -0.289 -2.956 0.013 0.100 0.089 -14.9 56.3 -146.4 3.8
C8 0.282 0.147 -1.253 -0.071 -0.006 -0.022 253.1 -43.7 112.6 10.1
C9 -0.465 0.879 -0.239 -0.029 -0.041 0.033 -444.8 390.1 457.0 -6.0
C10 -1.260 1.519 0.609 -0.157 -0.006 0.081 732.6 -613.2 -832.8 89.4
C11 -1.850 2.346 1.491 0.054 0.077 -0.003 -345.8 208.9 473.8 2.0
H12 3.000 -0.005 2.591 0.057 0.011 -0.010 43.1 41.5 104.2 -0.9
H13 1.820 -1.295 -1.373 -0.147 -0.046 -0.067 459.6 -204.8 -479.0 13.0
H14 0.673 -3.081 -0.492 0.025 -0.039 -0.118 -103.4 249.0 55.6 9.4
H15 -0.472 -1.956 0.504 -0.068 -0.065 0.010 121.3 69.2 -119.8 7.0
H16 0.791 0.683 -2.025 -0.126 -0.131 -0.141 42.3 134.3 19.1 12.8
H17 -2.937 2.014 1.587 -0.033 0.167 0.019 90.1 65.4 -22.4 -3.8
H18 -1.497 2.022 2.605 -0.054 -0.214 0.125 -36.6 154.6 -228.2 29.8
H19 -1.889 3.474 1.180 0.105 0.162 -0.014 47.9 -198.8 99.1 14.3

Sum of the work: 391.4 kJ/mol. Energy above the relaxed shape: 413.7 kJ/mol